# Conformers (computed, isolated molecules, atoms numbered as in the SMILES, hydrogens last, from a machine-learned potential, ±0.1 kcal/mol)

## NC(=O)CC(=O)/C=C/[N+](=O)[O-]

conformer  shape                                                                                                                    energy above the lowest (kcal/mol)
1          H12-N1-C2-O3 -7°; N1-C2-C4-C5 -74°; C2-C4-C5-O6 97°; C4-C5-C7-C8 11°; C7-C8-N9-O10 -1°                                   0.00
2          H12-N1-C2-O3 168°; N1-C2-C4-C5 25°; C2-C4-C5-O6 -16°; C4-C5-C7-C8 178°; C7-C8-N9-O10 0°; hydrogen bond N1-H···O6 1.98 Å  0.57
3          H12-N1-C2-O3 169°; N1-C2-C4-C5 28°; C2-C4-C5-O6 -21°; C4-C5-C7-C8 3°; C7-C8-N9-O10 1°; hydrogen bond N1-H···O6 1.98 Å    0.98
4          H12-N1-C2-O3 4°; N1-C2-C4-C5 105°; C2-C4-C5-O6 -116°; C4-C5-C7-C8 173°; C7-C8-N9-O10 2°                                  1.17

## NC(=O)CC(=O)/C=C\[N+](=O)[O-]

conformer  shape                                                                                                                     energy above the lowest (kcal/mol)
1          H12-N1-C2-O3 -176°; N1-C2-C4-C5 -147°; C2-C4-C5-O6 106°; C4-C5-C7-C8 -84°; C7-C8-N9-O10 -179°                             0.00
2          H12-N1-C2-O3 -8°; N1-C2-C4-C5 -31°; C2-C4-C5-O6 36°; C4-C5-C7-C8 83°; C7-C8-N9-O10 -180°; hydrogen bond N1-H···O6 2.01 Å  0.20
3          H12-N1-C2-O3 170°; N1-C2-C4-C5 114°; C2-C4-C5-O6 171°; C4-C5-C7-C8 -82°; C7-C8-N9-O10 2°                                  0.23
4          H12-N1-C2-O3 -166°; N1-C2-C4-C5 -32°; C2-C4-C5-O6 20°; C4-C5-C7-C8 -92°; C7-C8-N9-O10 6°; hydrogen bond N1-H···O6 2.01 Å  0.44

## NC(=O)CC(=O)/C=C/c1ccc(F)cc1

conformer  shape                                                                                                                         energy above the lowest (kcal/mol)
1          H16-N1-C2-O3 168°; N1-C2-C4-C5 65°; C2-C4-C5-O6 -91°; C4-C5-C7-C8 -10°; C7-C8-C9-C10 -7°                                      0.00
2          H16-N1-C2-O3 -166°; N1-C2-C4-C5 -37°; C2-C4-C5-O6 33°; C4-C5-C7-C8 -178°; C7-C8-C9-C10 -178°; hydrogen bond N1-H···O6 1.98 Å  0.59
3          H16-N1-C2-O3 9°; N1-C2-C4-C5 45°; C2-C4-C5-O6 -45°; C4-C5-C7-C8 179°; C7-C8-C9-C10 2°; hydrogen bond N1-H···O6 2.01 Å         0.61
4          H16-N1-C2-O3 4°; N1-C2-C4-C5 15°; C2-C4-C5-O6 -10°; C4-C5-C7-C8 0°; C7-C8-C9-C10 172°; hydrogen bond N1-H···O6 1.93 Å         0.83

## NC(=O)CC(=O)/C=C\c1ccc(F)cc1

conformer  shape                                                                                                                      energy above the lowest (kcal/mol)
1          H16-N1-C2-O3 168°; N1-C2-C4-C5 45°; C2-C4-C5-O6 -51°; C4-C5-C7-C8 -40°; C7-C8-C9-C10 147°; hydrogen bond N1-H···O6 2.04 Å  0.00
2          H16-N1-C2-O3 173°; N1-C2-C4-C5 40°; C2-C4-C5-O6 -50°; C4-C5-C7-C8 -44°; C7-C8-C9-C10 -34°; hydrogen bond N1-H···O6 2.02 Å  0.00
3          H16-N1-C2-O3 2°; N1-C2-C4-C5 -35°; C2-C4-C5-O6 53°; C4-C5-C7-C8 42°; C7-C8-C9-C10 35°; hydrogen bond N1-H···O6 2.03 Å      0.02